Calculated geometry and vibrations of COC(=O)c1ccc2nc(C(=O)OC)[nH]c2c1, C11H10N2O4 (gas phase, Å, at the energy minimum):

Vibrational wavenumbers, cm⁻¹: 36, 48, 78, 84, 101, 147, 153, 156, 166, 202, 240, 278, 298, 329, 340, 380, 403, 437, 496, 550, 558, 599, 624, 655, 691, 759, 791, 798, 805, 823, 852, 857, 913, 942, 975, 983, 1022, 1039, 1118, 1146, 1171, 1185, 1186, 1220, 1226, 1247, 1268, 1306, 1323, 1347, 1384, 1460, 1472, 1479, 1487, 1496, 1498, 1506, 1509, 1534, 1572, 1620, 1674, 1768, 1775, 3066, 3069, 3149, 3153, 3179, 3190, 3210, 3212, 3229, 3656
Zero-point energy: 128.2 kcal/mol
Entropy at 298.15 K (vibrations below 60 cm^-1 counted as 60): 518.1 J/(mol K)
Rotational constants (GHz): 2.004, 0.180, 0.165

27
C11H10N2O4
C -0.862 4.119 3.945
O -0.292 3.016 3.235
C -0.957 2.670 2.122
O -1.953 3.239 1.744
C -0.332 1.517 1.421
C 0.834 0.896 1.922
C 1.409 -0.177 1.272
C 0.800 -0.633 0.098
N 1.167 -1.673 -0.731
C 0.260 -1.662 -1.676
C 0.151 -2.560 -2.846
O -0.743 -2.441 -3.652
O 1.113 -3.467 -2.895
C 1.030 -4.351 -4.023
N -0.683 -0.686 -1.531
C -0.362 0.000 -0.387
C -0.950 1.082 0.258
H -0.883 5.005 3.316
H -1.875 3.882 4.260
H -0.219 4.273 4.804
H 1.271 1.278 2.831
H 2.300 -0.657 1.649
H 1.083 -3.783 -4.947
H 1.879 -5.016 -3.928
H 0.097 -4.906 -3.994
H -1.448 -0.542 -2.166
H -1.840 1.578 -0.099